## Isomers (computed, isolated molecules, 298.15 K)

### C16H23N3S (±0.3 kcal/mol)

| isomer | ΔH relative to the lowest isomer listed (kcal/mol) |
| --- | --- |
| c1ncc2c(n1)CCC[C@H]2C[C@H]1CNC[C@H]2CSC[C@@H]21 | 0.0 |
| c1ncc2c(n1)CCC[C@H]2C[C@@H]1CNC[C@H]2CSC[C@H]21 | 0.9 |
| c1ncc2c(n1)CCC[C@H]2C[C@H]1CNC[C@@H]2CSC[C@@H]21 | 1.5 |
| c1ncc2c(n1)CCC[C@H]2C[C@@H]1CNC[C@H]2CSC[C@@H]21 | 3.6 |

### C13H12O2S (±0.7 kcal/mol)

| isomer | ΔH relative to the lowest isomer listed (kcal/mol) |
| --- | --- |
| O=C(O)CCc1cccc(-c2cccs2)c1 | 0.0 |
| CSc1ccc2cccc(OC(C)=O)c2c1 | 3.5 |
| COC(=O)c1cccc2ccc(SC)cc12 | 4.9 |

### C17H25F3NP (±0.3 kcal/mol)

| isomer | ΔH relative to the lowest isomer listed (kcal/mol) |
| --- | --- |
| CP(C)[C@H](CCC(F)(F)[C@H]1CCCC[C@H]1F)c1ccccn1 | 0.0 |
| CP(C)[C@H](CCC(F)(F)[C@@H]1CCCC[C@@H]1F)c1ccccn1 | 0.4 |
| CP(C)[C@H](CCC(F)(F)[C@@H]1CCCC[C@H]1F)c1ccccn1 | 0.8 |
| CP(C)[C@H](CCC(F)(F)[C@H]1CCCC[C@@H]1F)c1ccccn1 | 1.8 |

### C12H17NS (±0.2 kcal/mol)

| isomer | ΔH relative to the lowest isomer listed (kcal/mol) |
| --- | --- |
| CN(/C=C/c1cccs1)CC1CCC1 | 0.0 |
| CN(/C=C\c1cccs1)CC1CCC1 | 4.6 |

### C5H11N3O2 (±0.5 kcal/mol)

| isomer | ΔH relative to the lowest isomer listed (kcal/mol) |
| --- | --- |
| NC(=O)CC(N)CC(N)=O | 0.0 |
| NCCC(=O)NCC(N)=O | 6.5 |
| NCCNC(=O)CC(N)=O | 6.7 |
| CC(=O)NCNC(=O)CN | 9.3 |
| CC(=O)NCC(=O)NCN | 9.6 |
| CN(CN)C(=O)CC(N)=O | 13.3 |
| NCCN(C=O)CC(N)=O | 15.7 |
| CO/C(CC(N)=O)=N/CN | 31.5 |
| NC/C=N/OC(=O)CCN | 69.7 |
| CN(C)C/N=C/C[N+](=O)[O-] | 119.5 |
| C/N=C(/CN(C)C)[N+](=O)[O-] | 120.1 |
| CN(C)C/C=N/C[N+](=O)[O-] | 120.7 |

### C3H8FO4P (±0.4 kcal/mol)

| isomer | ΔH relative to the lowest isomer listed (kcal/mol) |
| --- | --- |
| O=P(O)(O)OCCCF | 0.0 |
| CO[P@](=O)(O)OCCF | 14.2 |